Bonds broken and formed, calculated (isolated molecules, 298.15 K, bond dissociation enthalpies in kJ/mol, machine-learned potential, ±1.9 kJ/mol)

CCC(Cl)[N+](=O)[O-] + ammonia, N -> N[N+](=O)[O-] + CCCCl
Broken: N-C in CCC(Cl)[N+](=O)[O-] 231.4, N-H in ammonia, N 448.6
Formed: N-N in N[N+](=O)[O-] 215.4, C-H in CCCCl 408.9
ΔH = 680.0 - 624.3 = 55.7 kJ/mol